# Geometry (computed, gas phase, Å, at the energy minimum)

36
C12H22O2
H -1.407 -1.746 -1.221
H 1.798 1.026 2.470
H 2.485 1.434 0.908
H -2.156 -0.601 -0.108
C 0.568 0.194 -0.673
H 1.290 -1.539 -1.739
H 3.253 -0.500 -0.677
C 1.875 0.693 1.433
H 3.059 -2.156 -0.126
H -2.954 -0.672 2.378
C 2.611 -1.162 -0.086
H -2.173 1.832 -2.041
H -1.949 -0.329 3.793
O -0.430 -1.206 1.949
H 1.275 0.884 -1.155
C -1.343 1.707 -1.344
H -0.604 2.482 -1.562
C -2.441 0.112 2.930
H 3.571 -0.582 1.761
H 2.020 -1.385 1.966
H -3.137 0.885 3.235
C -0.496 -0.040 1.645
C -0.391 0.127 -2.985
C -1.791 -0.731 -1.126
H 0.142 1.750 0.759
C 0.481 0.717 0.779
H -1.278 0.298 -3.597
C -0.737 0.311 -1.504
H 0.599 -1.906 -0.164
H -1.728 1.872 -0.338
O -1.484 0.765 2.089
C 1.218 -1.193 -0.708
H 0.375 0.838 -3.298
H -2.650 -0.635 -1.793
H -0.033 -0.878 -3.202
C 2.562 -0.665 1.354

Structure: COC(=O)[C@H]1CCCC[C@H]1C(C)(C)C